Calculated conformers (gas phase, atoms numbered as in the SMILES, hydrogens last, machine-learned potential, ±0.004 eV):

CC(=O)[C@](C)(c1cccc2ccc(C(=O)O)cc12)[C@H]1CCC[C@H]1C:

conformer,shape,relative energy (eV)
1,C1-C2-C4-C5 167°; C2-C4-C6-C7 -126°; C12-C13-C14-O15 -179°; C13-C14-O16-H36 -180°; C2-C4-C19-C20 -159°,0.000
2,C1-C2-C4-C5 68°; C2-C4-C6-C7 130°; C12-C13-C14-O15 175°; C13-C14-O16-H36 180°; C2-C4-C19-C20 177°,0.041
3,C1-C2-C4-C5 55°; C2-C4-C6-C7 125°; C12-C13-C14-O15 -3°; C13-C14-O16-H36 179°; C2-C4-C19-C20 166°,0.085
4,C1-C2-C4-C5 52°; C2-C4-C6-C7 -36°; C12-C13-C14-O15 179°; C13-C14-O16-H36 180°; C2-C4-C19-C20 174°,0.129
5,C1-C2-C4-C5 173°; C2-C4-C6-C7 -118°; C12-C13-C14-O15 3°; C13-C14-O16-H36 -179°; C2-C4-C19-C20 -176°,0.130

C#CC[C@H](CO)CCC:

conformer,shape,relative energy (eV)
1,C2-C3-C4-C5 68°; C3-C4-C5-O6 61°; C4-C5-O6-H16 -172°; C3-C4-C7-C8 -57°; C4-C7-C8-C9 -175°,0.000
2,C2-C3-C4-C5 61°; C3-C4-C5-O6 57°; C4-C5-O6-H16 -86°; C3-C4-C7-C8 -60°; C4-C7-C8-C9 -173°,0.012
3,C2-C3-C4-C5 -49°; C3-C4-C5-O6 -56°; C4-C5-O6-H16 84°; C3-C4-C7-C8 -168°; C4-C7-C8-C9 176°,0.023
4,C2-C3-C4-C5 61°; C3-C4-C5-O6 -79°; C4-C5-O6-H16 56°; C3-C4-C7-C8 -179°; C4-C7-C8-C9 60°,0.025
5,C2-C3-C4-C5 64°; C3-C4-C5-O6 59°; C4-C5-O6-H16 -176°; C3-C4-C7-C8 -169°; C4-C7-C8-C9 175°,0.033

C[Si](C)(C)N(C(=O)O)C1CCC1:

conformer,shape,relative energy (eV)
1,C1-Si2-N5-C6 -180°; Si2-N5-C6-O7 -180°; N5-C6-O8-H22 180°; Si2-N5-C9-C10 124°,0.000
2,C1-Si2-N5-C6 -62°; Si2-N5-C6-O7 0°; N5-C6-O8-H22 180°; Si2-N5-C9-C10 -124°,0.012
3,C1-Si2-N5-C6 165°; Si2-N5-C6-O7 15°; N5-C6-O8-H22 -179°; Si2-N5-C9-C10 -38°,0.077
4,C1-Si2-N5-C6 43°; Si2-N5-C6-O7 -161°; N5-C6-O8-H22 -177°; Si2-N5-C9-C10 -41°,0.086
5,C1-Si2-N5-C6 71°; Si2-N5-C6-O7 -178°; N5-C6-O8-H22 179°; Si2-N5-C9-C10 50°,0.106

N#Cc1ccc(-c2ccc(B(O)O)cc2)cc1:

conformer,shape,relative energy (eV)
1,C5-C6-C7-C8 -39°; C9-C10-B11-O12 1°; C10-B11-O12-H22 -180°; C10-B11-O13-H23 1°,0.000
2,C5-C6-C7-C8 -142°; C9-C10-B11-O12 -179°; C10-B11-O12-H22 180°; C10-B11-O13-H23 -180°,0.072

COC(=O)[C@H]1N[C@H]1CO:

conformer,shape,relative energy (eV)
1,C1-O2-C3-O4 -1°; O2-C3-C5-N6 151°; N6-C7-C8-O9 6°; C7-C8-O9-H18 71°; hydrogen bond N6-H···O9 2.26 Å; hydrogen bond O9-H···O4 1.88 Å,0.000
2,C1-O2-C3-O4 1°; O2-C3-C5-N6 168°; N6-C7-C8-O9 161°; C7-C8-O9-H18 -65°,0.071
3,C1-O2-C3-O4 -2°; O2-C3-C5-N6 166°; N6-C7-C8-O9 153°; C7-C8-O9-H18 174°,0.078
4,C1-O2-C3-O4 -1°; O2-C3-C5-N6 167°; N6-C7-C8-O9 -83°; C7-C8-O9-H18 61°,0.080
5,C1-O2-C3-O4 0°; O2-C3-C5-N6 165°; N6-C7-C8-O9 -81°; C7-C8-O9-H18 177°,0.110

COC(=O)[C@H]1N[C@@H]1CO:

conformer,shape,relative energy (eV)
1,C1-O2-C3-O4 -1°; O2-C3-C5-N6 161°; N6-C7-C8-O9 -32°; C7-C8-O9-H18 43°; hydrogen bond O9-H···N6 2.20 Å,0.000
2,C1-O2-C3-O4 -1°; O2-C3-C5-N6 159°; N6-C7-C8-O9 73°; C7-C8-O9-H18 -58°,0.053
3,C1-O2-C3-O4 -1°; O2-C3-C5-N6 162°; N6-C7-C8-O9 -156°; C7-C8-O9-H18 61°,0.107
4,C1-O2-C3-O4 -1°; O2-C3-C5-N6 160°; N6-C7-C8-O9 -155°; C7-C8-O9-H18 -174°,0.125
5,C1-O2-C3-O4 -1°; O2-C3-C5-N6 161°; N6-C7-C8-O9 91°; C7-C8-O9-H18 -175°,0.154